Isomers of C7H11NO3 (calculated, isolated molecules, 298.15 K, ±0.5 kcal/mol)

isomer: relative enthalpy (kcal/mol)
- CC(=O)N[C@@H]1C[C@H](C)C(=O)O1: 0.0
- CC[C@@H]1C(=O)OC[C@H]1C(N)=O: 0.7
- C=CCOC(=O)NCC(C)=O: 25.9
- CN(C)[C@@H](O)/C=C\C(=O)C=O: 61.5
- O=C(O)C/C(CC1CC1)=N\O: 63.4